Conformers (calculated, gas phase, atoms numbered as in the SMILES, hydrogens last, from a machine-learned potential, ±0.1 kcal/mol)

O=C[C@@H]1CO[C@@H](S)[C@H](C(=O)Nc2ccc3ccncc3c2)C1

| conformer | shape | ΔE (kcal/mol) |
| --- | --- | --- |
| 1 | O1-C2-C3-C4 -18°; O5-C6-S7-H28 -175°; C6-C8-C9-O10 153°; C8-C9-N11-C12 -172°; C9-N11-C12-C13 163°; C2 on C3 axial; S7 on C6 axial; C9 on C8 axial; hydrogen bond N11-H···O5 2.01 Å | 0.00 |
| 2 | O1-C2-C3-C4 -16°; O5-C6-S7-H28 -170°; C6-C8-C9-O10 157°; C8-C9-N11-C12 -174°; C9-N11-C12-C13 -30°; C2 on C3 axial; S7 on C6 axial; C9 on C8 axial; hydrogen bond N11-H···O5 2.02 Å | 0.54 |
| 3 | O1-C2-C3-C4 123°; O5-C6-S7-H28 -68°; C6-C8-C9-O10 -63°; C8-C9-N11-C12 -176°; C9-N11-C12-C13 179°; C2 on C3 equatorial; S7 on C6 equatorial; C9 on C8 equatorial | 0.80 |
| 4 | O1-C2-C3-C4 154°; O5-C6-S7-H28 -64°; C6-C8-C9-O10 -4°; C8-C9-N11-C12 175°; C9-N11-C12-C13 -175°; C2 on C3 axial; S7 on C6 axial; C9 on C8 axial | 1.95 |
| 5 | O1-C2-C3-C4 -121°; O5-C6-S7-H28 -163°; C6-C8-C9-O10 -68°; C8-C9-N11-C12 -175°; C9-N11-C12-C13 -22°; C2 on C3 equatorial; S7 on C6 equatorial; C9 on C8 equatorial | 2.17 |

O=C[C@@H]1CO[C@H](S)[C@@H](C(=O)Nc2ccc3ccncc3c2)C1

| conformer | shape | ΔE (kcal/mol) |
| --- | --- | --- |
| 1 | O1-C2-C3-C4 130°; O5-C6-S7-H28 70°; C6-C8-C9-O10 63°; C8-C9-N11-C12 176°; C9-N11-C12-C13 -175°; C2 on C3 axial; S7 on C6 equatorial; C9 on C8 equatorial | 0.00 |
| 2 | O1-C2-C3-C4 131°; O5-C6-S7-H28 70°; C6-C8-C9-O10 64°; C8-C9-N11-C12 176°; C9-N11-C12-C13 18°; C2 on C3 axial; S7 on C6 equatorial; C9 on C8 equatorial | 0.72 |
| 3 | O1-C2-C3-C4 132°; O5-C6-S7-H28 166°; C6-C8-C9-O10 34°; C8-C9-N11-C12 -175°; C9-N11-C12-C13 -10°; C2 on C3 axial; S7 on C6 equatorial; C9 on C8 equatorial | 1.22 |
| 4 | O1-C2-C3-C4 136°; O5-C6-S7-H28 -66°; C6-C8-C9-O10 56°; C8-C9-N11-C12 4°; C9-N11-C12-C13 130°; C2 on C3 axial; S7 on C6 equatorial; C9 on C8 equatorial | 1.24 |

O=C[C@@H]1CO[C@H](S)[C@H](C(=O)Nc2ccc3ccncc3c2)C1

| conformer | shape | ΔE (kcal/mol) |
| --- | --- | --- |
| 1 | O1-C2-C3-C4 120°; O5-C6-S7-H28 70°; C6-C8-C9-O10 62°; C8-C9-N11-C12 176°; C9-N11-C12-C13 -177°; C2 on C3 equatorial; S7 on C6 axial; C9 on C8 equatorial | 0.00 |
| 2 | O1-C2-C3-C4 122°; O5-C6-S7-H28 -111°; C6-C8-C9-O10 -103°; C8-C9-N11-C12 -175°; C9-N11-C12-C13 177°; C2 on C3 equatorial; S7 on C6 axial; C9 on C8 equatorial | 1.08 |
| 3 | O1-C2-C3-C4 2°; O5-C6-S7-H28 149°; C6-C8-C9-O10 51°; C8-C9-N11-C12 178°; C9-N11-C12-C13 -175°; C2 on C3 equatorial; S7 on C6 axial; C9 on C8 equatorial | 1.52 |
| 4 | O1-C2-C3-C4 -1°; O5-C6-S7-H28 149°; C6-C8-C9-O10 48°; C8-C9-N11-C12 -180°; C9-N11-C12-C13 -1°; C2 on C3 equatorial; S7 on C6 axial; C9 on C8 equatorial | 2.21 |
| 5 | O1-C2-C3-C4 0°; O5-C6-S7-H28 129°; C6-C8-C9-O10 98°; C8-C9-N11-C12 176°; C9-N11-C12-C13 18°; C2 on C3 equatorial; S7 on C6 axial; C9 on C8 equatorial | 2.70 |

O=C[C@@H]1CO[C@@H]2NCC[C@H]12

| conformer | shape | ΔE (kcal/mol) |
| --- | --- | --- |
| 1 | O1-C2-C3-C4 -1° | 0.00 |
| 2 | O1-C2-C3-C4 -3° | 1.05 |
| 3 | O1-C2-C3-C4 133° | 1.16 |
| 4 | O1-C2-C3-C4 5° | 1.36 |
| 5 | O1-C2-C3-C4 3° | 3.22 |

O=C[C@@H]1CO[C@H]2NCC[C@@H]12

| conformer | shape | ΔE (kcal/mol) |
| --- | --- | --- |
| 1 | O1-C2-C3-C4 119° | 0.00 |
| 2 | O1-C2-C3-C4 -16° | 0.86 |
| 3 | O1-C2-C3-C4 -137° | 1.27 |
| 4 | O1-C2-C3-C4 -19° | 1.59 |
| 5 | O1-C2-C3-C4 118° | 3.35 |

O=C[C@@H]1CO[C@H]2NCC[C@H]12

| conformer | shape | ΔE (kcal/mol) |
| --- | --- | --- |
| 1 | O1-C2-C3-C4 15° | 0.00 |
| 2 | O1-C2-C3-C4 110° | 0.97 |
| 3 | O1-C2-C3-C4 -132° | 2.20 |
| 4 | O1-C2-C3-C4 113° | 2.43 |